## Conformers (calculated, gas phase, atoms numbered as in the SMILES, hydrogens last, ±0.1 kcal/mol)

### O=S(=O)(N[C@H](O)Cc1ccnnc1)[C@@]1(OC(F)(F)F)OC[C@H]1S

conformer	shape	relative energy (kcal/mol)
1	O1-S2-N4-C5 -29°; S2-N4-C5-O6 -120°; N4-C5-O6-H26 62°; N4-C5-C7-C8 58°; C5-C7-C8-C9 82°	0.00
2	O1-S2-N4-C5 30°; S2-N4-C5-O6 -122°; N4-C5-O6-H26 58°; N4-C5-C7-C8 53°; C5-C7-C8-C9 -99°	1.36
3	O1-S2-N4-C5 170°; S2-N4-C5-O6 -124°; N4-C5-O6-H26 66°; N4-C5-C7-C8 -169°; C5-C7-C8-C9 96°	2.30
4	O1-S2-N4-C5 -33°; S2-N4-C5-O6 -153°; N4-C5-O6-H26 -82°; N4-C5-C7-C8 -174°; C5-C7-C8-C9 75°	4.24
5	O1-S2-N4-C5 -34°; S2-N4-C5-O6 -122°; N4-C5-O6-H26 -174°; N4-C5-C7-C8 178°; C5-C7-C8-C9 -102°	6.36

### CC(=O)O[C@H](N)C(=O)NCCO

conformer	shape	relative energy (kcal/mol)
1	C1-C2-O4-C5 171°; C2-O4-C5-N6 71°; O4-C5-N6-H17 68°; O4-C5-C7-O8 -36°; C5-C7-N9-C10 -171°; hydrogen bond N6-H···O3 2.29 Å; hydrogen bond O12-H···O3 2.13 Å	0.00
2	C1-C2-O4-C5 177°; C2-O4-C5-N6 -167°; O4-C5-N6-H17 161°; O4-C5-C7-O8 -160°; C5-C7-N9-C10 -166°; hydrogen bond O12-H···O3 2.11 Å	3.75